Geometry, calculated (isolated molecules, Å, at the energy minimum)

33
C14H16O3
H -0.851 -1.408 1.132
C 0.738 2.407 -0.780
C 0.537 5.171 -1.094
C -0.997 1.174 1.008
C 0.296 -3.504 2.303
C 0.785 1.028 -0.583
H -0.618 -3.491 -2.548
H 0.277 6.223 -1.046
C -0.001 -1.088 0.530
C -0.074 0.397 0.308
H 1.387 -0.980 2.130
H 1.329 -3.557 0.487
H 1.414 2.866 -1.484
H -1.767 3.153 1.368
H 2.333 -3.268 1.897
C -1.215 -2.585 -2.614
C -1.288 -1.910 -1.277
H -0.727 -1.916 -3.321
C 1.374 -3.027 1.438
O -0.314 4.517 -0.174
H 1.497 0.441 -1.148
C 1.297 -1.519 1.187
C -0.182 3.168 -0.064
O -2.293 -1.511 -0.750
H -1.691 0.692 1.684
H 1.587 5.043 -0.822
C -0.612 -3.858 3.012
H 0.379 4.802 -2.109
H 2.134 -1.218 0.555
C -1.051 2.545 0.833
H -1.409 -4.183 3.634
O -0.059 -1.794 -0.733
H -2.217 -2.812 -2.958
SMILES: C#CCC[C@H](OC(C)=O)c1ccc(OC)cc1

29
C13H14O2
C -2.120 1.962 1.918
H 4.051 2.490 -1.803
C -0.930 0.489 0.419
C 1.403 0.003 -2.644
C -3.256 1.169 1.806
H 2.242 -3.052 2.113
C 1.613 -2.913 1.242
C 3.299 1.781 -2.046
O 0.700 -1.226 -0.111
H 1.186 0.046 -3.712
H -0.650 -0.437 -2.170
C -3.228 0.030 1.005
H -2.049 -1.196 -0.302
H -4.107 -0.593 0.920
C -2.071 -0.306 0.313
O 1.596 -0.586 1.854
H -0.245 1.272 -2.063
H -2.132 2.840 2.548
H 1.133 0.790 -0.027
H -0.068 2.221 1.335
C 0.120 0.266 -1.853
H 0.673 -3.446 1.379
C 0.315 0.147 -0.353
H -4.156 1.430 2.344
H 2.095 -3.313 0.354
C -0.961 1.619 1.230
C 2.456 0.968 -2.331
C 1.325 -1.452 1.065
H 1.763 -1.004 -2.430
SMILES: C#CCC[C@H](OC(C)=O)c1ccccc1

25
C9H13NO2
O -1.776 -1.760 -0.209
H -3.793 -0.771 1.028
C 1.646 -0.183 0.976
C -2.959 -0.079 1.044
H 3.207 -1.042 2.101
H 0.894 1.615 1.859
H -3.214 0.819 0.483
C -1.475 0.768 -2.220
C -1.774 -0.715 0.392
H 0.134 0.249 -3.410
C 0.816 0.259 -1.360
H 2.585 1.261 2.246
C 1.830 1.223 1.464
C 2.405 -1.198 1.392
N -2.430 1.399 -2.057
C 0.556 -0.435 -0.030
H 0.915 1.334 -1.207
C -0.253 -0.012 -2.425
H 2.241 -2.206 1.037
H 1.772 -0.110 -1.733
H 0.446 -1.506 -0.194
O -0.675 0.059 0.541
H 2.144 1.887 0.657
H -0.523 -1.068 -2.439
H -2.717 0.210 2.063
SMILES: C=C(C)[C@H](CCC#N)OC(C)=O

28
C9H16O3
O -0.008 1.074 -0.517
C 2.433 -1.777 -0.213
H -0.980 -1.848 2.220
O -2.316 -0.542 -0.552
C 0.304 -0.351 1.434
C -2.182 -0.781 0.837
H 3.239 -1.240 0.291
H -1.594 0.037 -0.813
C 0.936 0.222 0.166
O 0.579 2.799 0.810
H -0.933 3.078 -1.892
H 1.777 0.849 0.467
H -1.218 4.110 -0.468
H -0.034 0.490 2.042
C 1.024 -0.909 -2.061
H -2.967 -1.494 1.082
C -0.102 2.350 -0.072
H 1.425 -1.674 -2.710
H -2.381 0.134 1.411
C -1.163 3.090 -0.829
C -0.834 -1.358 1.255
H 1.110 -0.824 1.998
H 2.867 -2.398 -0.993
H -2.122 2.590 -0.693
H -0.556 -2.137 0.542
H 1.973 -2.434 0.527
H 0.295 -0.230 -2.476
C 1.428 -0.826 -0.794
SMILES: C=C(C)[C@H](CCCO)OC(C)=O

31
C13H15FO2
H 0.286 2.520 1.153
C -1.059 -0.983 -1.996
C 1.236 2.033 1.381
H -1.051 -1.961 -1.531
C -1.055 0.157 -1.191
H 0.767 -1.220 0.243
H -0.560 -1.298 4.483
O 0.402 -0.618 2.184
H 3.092 1.453 -0.527
C 0.431 -0.327 0.767
H 2.499 -0.256 -0.911
C -1.069 1.408 -1.804
C -1.095 0.377 -3.951
F -1.119 0.484 -5.291
C -1.092 1.530 -3.189
C 0.061 -2.052 4.006
C -0.987 0.017 0.304
H -1.063 2.301 -1.194
C 2.390 0.653 -0.336
C 1.418 0.787 0.567
C 0.029 -1.867 2.518
H 2.037 2.741 1.182
H -1.108 2.494 -3.675
H -0.294 -3.046 4.253
O -0.280 -2.712 1.716
H -1.644 -0.789 0.631
C -1.079 -0.884 -3.381
H 1.230 1.799 2.446
H -1.088 -1.758 -4.015
H 1.079 -1.919 4.365
H -1.315 0.935 0.792
SMILES: C=C(C)[C@H](Cc1ccc(F)cc1)OC(C)=O

24
C8H14O2
H 0.775 2.519 1.825
H -2.122 -2.285 0.088
H 0.334 1.843 -1.529
O 1.798 -0.208 -1.175
H 3.556 -1.239 0.371
H -0.408 -0.383 -1.581
C 0.087 1.706 1.641
C 2.557 -1.467 0.727
H -2.642 -1.516 -1.417
H 0.525 3.215 -0.437
H -2.280 0.743 -0.359
H -1.748 -0.037 1.132
H -1.316 -2.684 -1.434
C -0.455 1.518 0.436
C -0.145 2.409 -0.729
H 2.400 -1.014 1.704
C -1.779 -1.882 -0.864
H 2.423 -2.540 0.831
C -1.403 0.379 0.184
O 0.306 -1.310 0.112
C 1.546 -0.911 -0.230
H -1.060 2.847 -1.130
C -0.797 -0.756 -0.635
H -0.153 1.054 2.471
SMILES: C=C(C)C[C@H](C)OC(C)=O